Calculated bond dissociation enthalpy by substituent (gas phase, 298.15 K, from a machine-learned potential, ±2 kJ/mol):

substituent        molecule                     product                              bond dissociation enthalpy (kJ/mol)
H                  C=CCNC(C)=O                  C=CC[N]C(C)=O + [H]                  450.1
ethyl              C=CCNC(=O)CCC                C=CC[N]C(=O)CCC + [H]                450.3
acetoxy            C=CCNC(=O)COC(C)=O           C=CC[N]C(=O)COC(C)=O + [H]           453.3
tert-butyl         C=CCNC(=O)CC(C)(C)C          C=CC[N]C(=O)CC(C)(C)C + [H]          453.3
hydroperoxy        C=CCNC(=O)COO                C=CC[N]C(=O)COO + [H]                455.3
mercapto           C=CCNC(=O)CS                 C=CC[N]C(=O)CS + [H]                 456.0
methylsulfonyloxy  C=CCNC(=O)COS(C)(=O)=O       C=CC[N]C(=O)COS(C)(=O)=O + [H]       456.2
acetamido          C=CCNC(=O)CNC(C)=O           C=CC[N]C(=O)CNC(C)=O + [H]           456.4
methoxycarbonyl    C=CCNC(=O)CC(=O)OC           C=CC[N]C(=O)CC(=O)OC + [H]           456.7
carbamoyl          C=CCNC(=O)CC(N)=O            C=CC[N]C(=O)CC(N)=O + [H]            458.5
trifluoromethyl    C=CCNC(=O)CC(F)(F)F          C=CC[N]C(=O)CC(F)(F)F + [H]          460.3
sulfooxy           C=CCNC(=O)COS(=O)(=O)O       C=CC[N]C(=O)COS(=O)(=O)O + [H]       460.7
nitro              C=CCNC(=O)C[N+](=O)[O-]      C=CC[N]C(=O)C[N+](=O)[O-] + [H]      462.1
cyano              C=CCNC(=O)CC#N               C=CC[N]C(=O)CC#N + [H]               462.4
azidocarbonyl      C=CCNC(=O)CC(=O)N=[N+]=[N-]  C=CC[N]C(=O)CC(=O)N=[N+]=[N-] + [H]  462.4
formyl             C=CCNC(=O)CC=O               C=CC[N]C(=O)CC=O + [H]               462.5
phenoxy            C=CCNC(=O)COc1ccccc1         C=CC[N]C(=O)COc1ccccc1 + [H]         464.2
acetyl             C=CCNC(=O)CC(C)=O            C=CC[N]C(=O)CC(C)=O + [H]            464.4
methoxy            C=CCNC(=O)COC                C=CC[N]C(=O)COC + [H]                465.9
fluoro             C=CCNC(=O)CF                 C=CC[N]C(=O)CF + [H]                 469.0

substituent        molecule                         product                                 bond dissociation enthalpy (kJ/mol)
allyl              C=CCCNOC(C)=O                    C=CCCNO[C]=O + [CH3]                    391.4
benzyl             CC(=O)ONCCc1ccccc1               [CH3] + O=[C]ONCCc1ccccc1               391.9
acetyl             CC(=O)CNOC(C)=O                  CC(=O)CNO[C]=O + [CH3]                  392.4
methoxymethyl      COCCNOC(C)=O                     COCCNO[C]=O + [CH3]                     393.0
methoxycarbonyl    COC(=O)CNOC(C)=O                 COC(=O)CNO[C]=O + [CH3]                 393.2
silyl              CC(=O)ONC[SiH3]                  [CH3] + O=[C]ONC[SiH3]                  393.2
dimethylphosphino  CC(=O)ONCP(C)C                   [CH3] + CP(C)CNO[C]=O                   393.4
isopropyl          CC(=O)ONCC(C)C                   [CH3] + CC(C)CNO[C]=O                   394.3
propargyl          C#CCCNOC(C)=O                    C#CCCNO[C]=O + [CH3]                    394.7
methyl             CCNOC(C)=O                       CCNO[C]=O + [CH3]                       394.9
propynyl           CC#CCNOC(C)=O                    CC#CCNO[C]=O + [CH3]                    395.6
mercapto           CC(=O)ONCS                       [CH3] + O=[C]ONCS                       395.8
phenyl             CC(=O)ONCc1ccccc1                [CH3] + O=[C]ONCc1ccccc1                396.4
ethynyl            C#CCNOC(C)=O                     C#CCNO[C]=O + [CH3]                     397.3
4-chlorophenyl     CC(=O)ONCc1ccc(Cl)cc1            [CH3] + O=[C]ONCc1ccc(Cl)cc1            397.6
4-nitrophenyl      CC(=O)ONCc1ccc([N+](=O)[O-])cc1  [CH3] + O=[C]ONCc1ccc([N+](=O)[O-])cc1  398.0
fluoro             CC(=O)ONCF                       [CH3] + O=[C]ONCF                       399.5
chloro             CC(=O)ONCCl                      [CH3] + O=[C]ONCCl                      400.9
trifluoromethyl    CC(=O)ONCC(F)(F)F                [CH3] + O=[C]ONCC(F)(F)F                401.2
trifluoromethoxy   CC(=O)ONCOC(F)(F)F               [CH3] + O=[C]ONCOC(F)(F)F               402.2

substituent      molecule                  product                           bond dissociation enthalpy (kJ/mol)
dimethylamino    CN(C)c1cccc(OCCl)c1       CN(C)c1c[c]cc(OCCl)c1 + [H]       470.0
tert-butyl       CC(C)(C)c1cccc(OCCl)c1    CC(C)(C)c1c[c]cc(OCCl)c1 + [H]    470.9
cyclopropyl      ClCOc1cccc(C2CC2)c1       ClCOc1c[c]cc(C2CC2)c1 + [H]       471.1
amino            Nc1cccc(OCCl)c1           Nc1c[c]cc(OCCl)c1 + [H]           471.3
mercapto         Sc1cccc(OCCl)c1           Sc1c[c]cc(OCCl)c1 + [H]           471.5
benzyl           ClCOc1cccc(Cc2ccccc2)c1   ClCOc1c[c]cc(Cc2ccccc2)c1 + [H]   471.9
hydroxymethyl    OCc1cccc(OCCl)c1          OCc1c[c]cc(OCCl)c1 + [H]          472.0
hydroxy          Oc1cccc(OCCl)c1           Oc1c[c]cc(OCCl)c1 + [H]           472.4
bromo            ClCOc1cccc(Br)c1          ClCOc1c[c]cc(Br)c1 + [H]          472.5
vinyl            C=Cc1cccc(OCCl)c1         C=Cc1c[c]cc(OCCl)c1 + [H]         472.6
chloro           ClCOc1cccc(Cl)c1          ClCOc1c[c]cc(Cl)c1 + [H]          472.8
acetyl           CC(=O)c1cccc(OCCl)c1      CC(=O)c1c[c]cc(OCCl)c1 + [H]      473.2
carbamoyl        NC(=O)c1cccc(OCCl)c1      NC(=O)c1c[c]cc(OCCl)c1 + [H]      473.3
ethynyl          C#Cc1cccc(OCCl)c1         C#Cc1c[c]cc(OCCl)c1 + [H]         473.4
fluoro           Fc1cccc(OCCl)c1           Fc1c[c]cc(OCCl)c1 + [H]           473.4
methoxycarbonyl  COC(=O)c1cccc(OCCl)c1     COC(=O)c1c[c]cc(OCCl)c1 + [H]     473.5
acetoxy          CC(=O)Oc1cccc(OCCl)c1     CC(=O)Oc1c[c]cc(OCCl)c1 + [H]     473.8
formyl           O=Cc1cccc(OCCl)c1         O=Cc1c[c]cc(OCCl)c1 + [H]         473.9
methylsulfonyl   CS(=O)(=O)c1cccc(OCCl)c1  CS(=O)(=O)c1c[c]cc(OCCl)c1 + [H]  474.4
cyano            N#Cc1cccc(OCCl)c1         N#Cc1c[c]cc(OCCl)c1 + [H]         475.2